Conformers, calculated (isolated molecules, atoms numbered as in the SMILES, hydrogens last, machine-learned potential, ±0.1 kcal/mol):

**COC(=O)c1snnc1[C@](OCN)(C(C)=O)C1COC1**

conformer: shape | relative energy (kcal/mol)
- 1: C1-O2-C3-O4 1°; O2-C3-C5-S6 -20°; N8-C9-C10-O11 -85°; C9-C10-O11-C12 -51°; C10-O11-C12-N13 174° | 0.00
- 2: C1-O2-C3-O4 -1°; O2-C3-C5-S6 -37°; N8-C9-C10-O11 151°; C9-C10-O11-C12 161°; C10-O11-C12-N13 176° | 2.11
- 3: C1-O2-C3-O4 -4°; O2-C3-C5-S6 43°; N8-C9-C10-O11 -13°; C9-C10-O11-C12 -62°; C10-O11-C12-N13 134° | 2.69
- 4: C1-O2-C3-O4 0°; O2-C3-C5-S6 -28°; N8-C9-C10-O11 137°; C9-C10-O11-C12 168°; C10-O11-C12-N13 176° | 3.38
- 5: C1-O2-C3-O4 0°; O2-C3-C5-S6 6°; N8-C9-C10-O11 -112°; C9-C10-O11-C12 157°; C10-O11-C12-N13 -101° | 4.48

**COC(=O)c1snnc1NCC1CC1**

- 1: C1-O2-C3-O4 0°; O2-C3-C5-S6 -1°; N8-C9-N10-C11 -18°; C9-N10-C11-C12 -82°; N10-C11-C12-C13 84°; hydrogen bond N10-H···O4 2.11 Å | 0.00
- 2: C1-O2-C3-O4 0°; O2-C3-C5-S6 1°; N8-C9-N10-C11 15°; C9-N10-C11-C12 84°; N10-C11-C12-C13 -85°; hydrogen bond N10-H···O4 2.11 Å | 0.01
- 3: C1-O2-C3-O4 0°; O2-C3-C5-S6 2°; N8-C9-N10-C11 18°; C9-N10-C11-C12 73°; N10-C11-C12-C13 151°; hydrogen bond N10-H···O4 2.12 Å | 0.12
- 4: C1-O2-C3-O4 0°; O2-C3-C5-S6 -2°; N8-C9-N10-C11 -14°; C9-N10-C11-C12 172°; N10-C11-C12-C13 150°; hydrogen bond N10-H···O4 2.14 Å | 0.18
- 5: C1-O2-C3-O4 0°; O2-C3-C5-S6 -1°; N8-C9-N10-C11 -10°; C9-N10-C11-C12 -91°; N10-C11-C12-C13 -35°; hydrogen bond N10-H···O4 2.09 Å | 0.79

**COC(=O)n1c(C(F)F)nc(SC)c1C#N**

- 1: C1-O2-C3-O4 -2°; O2-C3-N5-C6 171°; N5-C6-C7-F8 -69°; N10-C11-S12-C13 -1° | 0.00
- 2: C1-O2-C3-O4 -1°; O2-C3-N5-C6 -5°; N5-C6-C7-F8 -58°; N10-C11-S12-C13 -1° | 1.19

**COC(=O)n1c(F)nnc1C#Cn1cccc1**

- 1: C1-O2-C3-O4 0°; O2-C3-N5-C6 0° | 0.00
- 2: C1-O2-C3-O4 0°; O2-C3-N5-C6 -179° | 1.03

**COC(=O)n1cc(C(=O)N(C(C)=O)c2nnon2)nn1**

- 1: C1-O2-C3-O4 0°; O2-C3-N5-C6 -180°; C6-C7-C8-O9 16°; C7-C8-N10-C11 -166°; C8-N10-C11-C12 20° | 0.00
- 2: C1-O2-C3-O4 0°; O2-C3-N5-C6 179°; C6-C7-C8-O9 -15°; C7-C8-N10-C11 173°; C8-N10-C11-C12 -24° | 1.02
- 3: C1-O2-C3-O4 0°; O2-C3-N5-C6 -179°; C6-C7-C8-O9 -21°; C7-C8-N10-C11 -44°; C8-N10-C11-C12 167° | 2.12
- 4: C1-O2-C3-O4 0°; O2-C3-N5-C6 180°; C6-C7-C8-O9 23°; C7-C8-N10-C11 43°; C8-N10-C11-C12 -170° | 2.74
- 5: C1-O2-C3-O4 0°; O2-C3-N5-C6 0°; C6-C7-C8-O9 -21°; C7-C8-N10-C11 -44°; C8-N10-C11-C12 166° | 3.31

**COC(=O)n1cc(C(F)(F)F)nc1C**

- 1: C1-O2-C3-O4 0°; O2-C3-N5-C6 1°; C6-C7-C8-F9 0° | 0.00
- 2: C1-O2-C3-O4 0°; O2-C3-N5-C6 180°; C6-C7-C8-F9 0° | 0.90